## Reaction enthalpies from bond strengths (calculated, gas phase, 298.15 K, bond dissociation enthalpies in kcal/mol, ±0.5 kcal/mol)

CSc1ccc(C=O)[nH]1 + hydrogen chloride (Cl) → O=Cc1ccc(SCCl)[nH]1 + hydrogen ([H][H]); broken C-H in CSc1ccc(C=O)[nH]1 94.7, Cl-H in hydrogen chloride (Cl) 103.0; formed C-Cl in O=Cc1ccc(SCCl)[nH]1 77.3, H-H in hydrogen ([H][H]) 104.1; ΔH 197.7 - 181.4 = 16.3 kcal/mol